Conformers, computed (isolated molecules, atoms numbered as in the SMILES, hydrogens last, from a machine-learned potential, ±0.4 kJ/mol):

**CC(=O)OCC(=O)OC(=O)CC#N**

conformer: shape | energy above the lowest (kJ/mol)
1: C1-C2-O4-C5 -178°; C2-O4-C5-C6 72°; O4-C5-C6-O7 10°; C5-C6-O8-C9 -163°; C6-O8-C9-O10 -140° | 0.00
2: C1-C2-O4-C5 -180°; C2-O4-C5-C6 -57°; O4-C5-C6-O7 156°; C5-C6-O8-C9 161°; C6-O8-C9-O10 150° | 1.15
3: C1-C2-O4-C5 -178°; C2-O4-C5-C6 62°; O4-C5-C6-O7 26°; C5-C6-O8-C9 165°; C6-O8-C9-O10 143° | 2.22
4: C1-C2-O4-C5 177°; C2-O4-C5-C6 -171°; O4-C5-C6-O7 -155°; C5-C6-O8-C9 50°; C6-O8-C9-O10 18° | 5.41
5: C1-C2-O4-C5 -176°; C2-O4-C5-C6 71°; O4-C5-C6-O7 11°; C5-C6-O8-C9 -153°; C6-O8-C9-O10 31° | 5.55

**CC(=O)OCC(=O)OC(=O)CC1CCC1**

1: C1-C2-O4-C5 -177°; C2-O4-C5-C6 69°; O4-C5-C6-O7 18°; C5-C6-O8-C9 -28°; C6-O8-C9-O10 -10° | 0.00
2: C1-C2-O4-C5 -175°; C2-O4-C5-C6 73°; O4-C5-C6-O7 7°; C5-C6-O8-C9 -155°; C6-O8-C9-O10 34° | 1.00
3: C1-C2-O4-C5 174°; C2-O4-C5-C6 -73°; O4-C5-C6-O7 -5°; C5-C6-O8-C9 157°; C6-O8-C9-O10 -34° | 1.17
4: C1-C2-O4-C5 -175°; C2-O4-C5-C6 69°; O4-C5-C6-O7 13°; C5-C6-O8-C9 178°; C6-O8-C9-O10 111° | 2.53
5: C1-C2-O4-C5 -176°; C2-O4-C5-C6 67°; O4-C5-C6-O7 15°; C5-C6-O8-C9 167°; C6-O8-C9-O10 143° | 3.38

**CC(=O)OCC(=O)OC(=O)CC=O**

1: C1-C2-O4-C5 -176°; C2-O4-C5-C6 72°; O4-C5-C6-O7 8°; C5-C6-O8-C9 -156°; C6-O8-C9-O10 -162° | 0.00
2: C1-C2-O4-C5 -177°; C2-O4-C5-C6 68°; O4-C5-C6-O7 16°; C5-C6-O8-C9 -42°; C6-O8-C9-O10 -18° | 3.49
3: C1-C2-O4-C5 -178°; C2-O4-C5-C6 65°; O4-C5-C6-O7 20°; C5-C6-O8-C9 166°; C6-O8-C9-O10 139° | 3.83
4: C1-C2-O4-C5 -177°; C2-O4-C5-C6 64°; O4-C5-C6-O7 -161°; C5-C6-O8-C9 158°; C6-O8-C9-O10 161° | 4.43
5: C1-C2-O4-C5 -177°; C2-O4-C5-C6 62°; O4-C5-C6-O7 25°; C5-C6-O8-C9 163°; C6-O8-C9-O10 150° | 4.92

**CC(=O)OCC(=O)OC(=O)CCCO**

1: C1-C2-O4-C5 -176°; C2-O4-C5-C6 67°; O4-C5-C6-O7 15°; C5-C6-O8-C9 166°; C6-O8-C9-O10 141°; hydrogen bond O14-H···O10 2.21 Å | 0.00
2: C1-C2-O4-C5 -175°; C2-O4-C5-C6 69°; O4-C5-C6-O7 13°; C5-C6-O8-C9 166°; C6-O8-C9-O10 152° | 1.53
3: C1-C2-O4-C5 -179°; C2-O4-C5-C6 69°; O4-C5-C6-O7 32°; C5-C6-O8-C9 -21°; C6-O8-C9-O10 -32°; hydrogen bond O14-H···O3 2.13 Å | 5.67
4: C1-C2-O4-C5 178°; C2-O4-C5-C6 70°; O4-C5-C6-O7 -159°; C5-C6-O8-C9 57°; C6-O8-C9-O10 10° | 6.26
5: C1-C2-O4-C5 177°; C2-O4-C5-C6 -67°; O4-C5-C6-O7 -16°; C5-C6-O8-C9 -165°; C6-O8-C9-O10 -148° | 6.97